A distorted molecule: calculated positions (Å), relaxed positions (Å), forces (eV/Å, ±0.009) and work on the way back, half of force times distance (eV); atoms in the order of the SMILES, hydrogens last

## CC(=O)NCC(=S)[N+](=O)[O-]

16
positions, relaxed positions, forces, work
C 1.083 -2.330 0.362 1.211 -2.175 0.355 2.416 7.480 1.031 0.731
C 0.230 -1.223 -0.313 0.296 -1.227 -0.371 -2.414 -1.266 -2.042 -0.018
O -0.802 -1.620 -0.882 -0.724 -1.586 -0.927 0.988 0.770 0.739 0.035
N 0.557 0.136 -0.439 0.691 0.083 -0.399 4.017 -2.303 4.115 0.412
C -0.270 1.089 -1.071 -0.145 1.066 -1.036 0.695 1.585 9.572 0.193
C -1.515 1.479 -0.237 -1.365 1.418 -0.220 8.663 -2.504 0.151 0.727
S -2.892 1.562 -0.732 -2.860 1.657 -0.715 -6.745 0.849 -1.569 -0.081
N -0.883 1.486 1.269 -1.020 1.610 1.232 -15.775 -10.323 -11.287 0.649
O -1.696 1.102 1.920 -1.756 1.146 2.074 -7.125 -5.387 9.454 0.823
O -0.142 2.185 1.374 0.010 2.244 1.436 20.984 16.921 4.006 2.218
H 1.780 -2.703 -0.259 1.675 -2.832 -0.377 1.326 -2.098 -3.022 0.244
H 0.531 -2.986 0.917 0.614 -2.787 1.024 -1.115 -1.353 1.541 -0.098
H 1.968 -1.654 0.851 1.990 -1.667 0.921 -2.179 -1.667 0.601 0.008
H 1.360 0.422 0.268 1.445 0.392 0.188 -2.422 -0.366 -2.329 -0.004
H 0.299 1.889 -1.158 0.436 1.972 -1.198 2.391 3.819 -1.069 0.344
H -0.588 0.724 -1.827 -0.498 0.685 -1.989 -3.706 -4.158 -9.892 0.716

Sum of the work: 6.899 eV. Energy above the relaxed shape: 6.590 eV